# Bonds broken and formed (computed, gas phase, 298.15 K, bond dissociation enthalpies in kJ/mol, ±2 kJ/mol)

CC(=O)OCNC(=O)CN + N (ammonia) -> NCNC(=O)CN + CC(=O)O (acetic acid): ΔH 2.7 kJ/mol
  broken: C-O in CC(=O)OCNC(=O)CN 356.2, N-H in N (ammonia) 448.6
  formed: C-N in NCNC(=O)CN 344.8, O-H in CC(=O)O (acetic acid) 457.3

NCc1ccnc(CN)c1 + ClCl (chlorine) -> NCc1ccnc(C(N)Cl)c1 + Cl (hydrogen chloride): ΔH -147.0 kJ/mol
  broken: C-H in NCc1ccnc(CN)c1 321.8, Cl-Cl in ClCl (chlorine) 242.0
  formed: C-Cl in NCc1ccnc(C(N)Cl)c1 279.7, H-Cl in Cl (hydrogen chloride) 431.1

CC(C)C1CCCC1C1CC1 + ClCl (chlorine) -> Cl (hydrogen chloride) + CC(C)C1CCC(Cl)C1C1CC1: ΔH -136.6 kJ/mol
  broken: H-C in CC(C)C1CCCC1C1CC1 404.9, Cl-Cl in ClCl (chlorine) 242.0
  formed: H-Cl in Cl (hydrogen chloride) 431.1, C-Cl in CC(C)C1CCC(Cl)C1C1CC1 352.4

CCNc1ccccc1 + O (water) -> Oc1ccccc1 (phenol) + CCN (ethylamine): ΔH 33.7 kJ/mol
  broken: C-N in CCNc1ccccc1 419.4, O-H in O (water) 496.4
  formed: C-O in Oc1ccccc1 (phenol) 465.9, N-H in CCN (ethylamine) 416.2

CCCOC(=O)Cc1ccc(C)cc1 + S (hydrogen sulfide) -> CCCS + Cc1ccc(CC(=O)O)cc1: ΔH -10.5 kJ/mol
  broken: C-O in CCCOC(=O)Cc1ccc(C)cc1 377.6, S-H in S (hydrogen sulfide) 380.5
  formed: C-S in CCCS 312.7, O-H in Cc1ccc(CC(=O)O)cc1 455.9